Isomers, computed (isolated molecules, 298.15 K)

C9H15NO (±0.2 kcal/mol)

| isomer | ΔH relative to the lowest isomer listed (kcal/mol) |
| --- | --- |
| CN(C)[C@@H]1C=C[C@H](CO)C=C1 | 0.0 |
| CN(C)[C@@H]1C=C[C@@H](CO)C=C1 | 0.5 |

C8H13NO2 (±0.5 kcal/mol)

| isomer | ΔH relative to the lowest isomer listed (kcal/mol) |
| --- | --- |
| CC/C=N/C(=O)CCC(C)=O | 0.0 |
| CC(C)[C@H](O)C(=O)CCC#N | 0.4 |
| CC(=O)CC(=O)NC1CCC1 | 3.2 |
| C=CC[C@H]1COC(=O)[C@@H]1CN | 4.8 |
| C=CC[C@H]1C(=O)OC[C@@H]1CN | 6.2 |
| O=C1C[C@H](CO)CN1C1CC1 | 12.7 |
| NCC[C@H](CO)c1ccco1 | 15.8 |
| C=C[C@H](N/C=C/C)C(=O)OC | 23.1 |
| C=C/C=C(\C(=O)CO)N(C)C | 35.9 |
| C=C(C)CC(C#N)(OC)OC | 36.6 |
| CC(=O)CC[C@H](N=O)C1CC1 | 67.5 |
| CC(C)(C)[C@H]1C=C([N+](=O)[O-])C1 | 86.6 |

C11H16O3S (±0.2 kcal/mol)

| isomer | ΔH relative to the lowest isomer listed (kcal/mol) |
| --- | --- |
| Cc1ccc(C[C@H](O)[C@@H](O)[S@@](C)=O)cc1 | 0.0 |
| Cc1ccc(C[C@H](O)[C@H](O)[S@](C)=O)cc1 | 0.9 |
| Cc1ccc(C[C@H](O)[C@@H](O)[S@](C)=O)cc1 | 1.0 |
| Cc1ccc(C[C@H](O)[C@H](O)[S@@](C)=O)cc1 | 1.8 |

C9H9FOS (±0.5 kcal/mol)

| isomer | ΔH relative to the lowest isomer listed (kcal/mol) |
| --- | --- |
| CSc1cccc(C(=O)CF)c1 | 0.0 |
| CC(=S)OCc1ccc(F)cc1 | 1.8 |
| O=C1[C@H](F)CC[C@H]1c1cccs1 | 1.9 |
| COc1ccc(CC(F)=S)cc1 | 11.6 |
| C[S@](=O)c1cccc(/C=C\F)c1 | 23.9 |
| C=CO[C@H](F)/C=C/c1cccs1 | 27.1 |

C16H30N2O5S (±0.3 kcal/mol)

| isomer | ΔH relative to the lowest isomer listed (kcal/mol) |
| --- | --- |
| C[C@H]([C@@H]1CNCO[C@H]1CO[C@H]1CCC[C@@H]2C[C@@H](O)C[C@@H]21)S(N)(=O)=O | 0.0 |
| C[C@H]([C@H]1CNCO[C@H]1CO[C@H]1CCC[C@@H]2C[C@H](O)C[C@H]21)S(N)(=O)=O | 1.1 |
| C[C@H]([C@H]1CNCO[C@@H]1CO[C@@H]1CCC[C@H]2C[C@H](O)C[C@H]21)S(N)(=O)=O | 2.9 |
| C[C@H]([C@H]1CNCO[C@H]1CO[C@@H]1CCC[C@H]2C[C@@H](O)C[C@@H]21)S(N)(=O)=O | 6.8 |

C11H14N6O2 (±0.3 kcal/mol)

| isomer | ΔH relative to the lowest isomer listed (kcal/mol) |
| --- | --- |
| CN(c1ncno1)[C@H]1C[C@@H]([C@@H](O)c2ccncn2)N1 | 0.0 |
| CN(c1ncno1)[C@H]1C[C@H]([C@H](O)c2ccncn2)N1 | 1.3 |
| CN(c1ncno1)[C@H]1C[C@H]([C@@H](O)c2ccncn2)N1 | 1.5 |
| CN(c1ncno1)[C@H]1C[C@@H]([C@H](O)c2ccncn2)N1 | 1.6 |

C4H6F2O (±0.3 kcal/mol)

| isomer | ΔH relative to the lowest isomer listed (kcal/mol) |
| --- | --- |
| C[C@H](C=O)C(F)F | 0.0 |
| C=C(O)CC(F)F | 4.0 |
| O=C(CF)CCF | 6.4 |
| O=CC(CF)CF | 11.2 |
| O[C@H](F)/C=C/CF | 11.9 |
| OC/C=C/C(F)F | 13.1 |
| O[C@H]1C[C@H]1C(F)F | 18.0 |
| C=COCC(F)F | 18.4 |
| FC(F)C1COC1 | 22.9 |
| FC[C@H]1O[C@@H]1CF | 31.7 |
| F/C=C\OCCF | 32.0 |
| CO[C@]1(F)C[C@@H]1F | 35.5 |

C12H17NO (±0.2 kcal/mol)

| isomer | ΔH relative to the lowest isomer listed (kcal/mol) |
| --- | --- |
| C[C@H](c1ccccc1)[C@H]1CCOCN1 | 0.0 |
| C[C@H](c1ccccc1)[C@@H]1CCOCN1 | 0.2 |